Calculated bond dissociation enthalpies (gas phase, 298.15 K, from a machine-learned potential, ±2 kJ/mol)

NCc1ccc(C(F)(F)F)[nH]1:

| bond | radicals formed | bond dissociation enthalpy (kJ/mol) |
| --- | --- | --- |
| C-N | amino radical, [NH2] + [CH2]c1ccc(C(F)(F)F)[nH]1 | 306.4 |
| C-C | [CH2]N + FC(F)(F)c1cc[c][nH]1 | 442.0 |
| C-C | NCc1cc[c][nH]1 + F[C](F)F | 493.2 |
| C-F | NCc1ccc([C](F)F)[nH]1 + fluorine atom, [F] | 500.0 |
| N-H | [NH]Cc1ccc(C(F)(F)F)[nH]1 + hydrogen atom, [H] | 420.5 |
| C-H | N[CH]c1ccc(C(F)(F)F)[nH]1 + hydrogen atom, [H] | 347.1 |
| C-H | NCc1[c]cc(C(F)(F)F)[nH]1 + hydrogen atom, [H] | 501.6 |
| C-H | NCc1c[c]c(C(F)(F)F)[nH]1 + hydrogen atom, [H] | 503.1 |
| N-H | NCC1=CC=C(C(F)(F)F)[N]1 + hydrogen atom, [H] | 401.0 |

NCc1ccc(CO)[nH]1:

| bond | radicals formed | bond dissociation enthalpy (kJ/mol) |
| --- | --- | --- |
| C-N | amino radical, [NH2] + [CH2]c1ccc(CO)[nH]1 | 300.4 |
| C-C | [CH2]N + OCc1cc[c][nH]1 | 436.4 |
| C-C | NCc1cc[c][nH]1 + [CH2]O | 450.6 |
| C-O | [CH2]c1ccc(CN)[nH]1 + hydroxyl radical, [OH] | 332.1 |
| N-H | [NH]Cc1ccc(CO)[nH]1 + hydrogen atom, [H] | 420.0 |
| C-H | N[CH]c1ccc(CO)[nH]1 + hydrogen atom, [H] | 344.7 |
| C-H | NCc1[c]cc(CO)[nH]1 + hydrogen atom, [H] | 499.1 |
| C-H | NCc1c[c]c(CO)[nH]1 + hydrogen atom, [H] | 498.4 |
| C-H | NCc1ccc([CH]O)[nH]1 + hydrogen atom, [H] | 351.1 |
| O-H | NCc1ccc(C[O])[nH]1 + hydrogen atom, [H] | 442.1 |
| N-H | NCC1=CC=C(CO)[N]1 + hydrogen atom, [H] | 377.2 |

NCc1ccc(Cl)[nH]1:

| bond | radicals formed | bond dissociation enthalpy (kJ/mol) |
| --- | --- | --- |
| C-N | amino radical, [NH2] + [CH2]c1ccc(Cl)[nH]1 | 301.5 |
| C-C | [CH2]N + Clc1cc[c][nH]1 | 440.0 |
| C-Cl | NCc1cc[c][nH]1 + chlorine atom, [Cl] | 425.5 |
| N-H | [NH]Cc1ccc(Cl)[nH]1 + hydrogen atom, [H] | 420.6 |
| C-H | N[CH]c1ccc(Cl)[nH]1 + hydrogen atom, [H] | 346.5 |
| C-H | NCc1[c]cc(Cl)[nH]1 + hydrogen atom, [H] | 499.2 |
| C-H | NCc1c[c]c(Cl)[nH]1 + hydrogen atom, [H] | 504.2 |
| N-H | NCC1=CC=C(Cl)[N]1 + hydrogen atom, [H] | 369.7 |

NCc1ccc(N)[nH]1:

| bond | radicals formed | bond dissociation enthalpy (kJ/mol) |
| --- | --- | --- |
| C-N | amino radical, [NH2] + [CH2]c1ccc(N)[nH]1 | 296.4 |
| C-C | [CH2]N + Nc1cc[c][nH]1 | 435.8 |
| C-N | NCc1cc[c][nH]1 + amino radical, [NH2] | 452.3 |
| N-H | [NH]Cc1ccc(N)[nH]1 + hydrogen atom, [H] | 420.9 |
| C-H | N[CH]c1ccc(N)[nH]1 + hydrogen atom, [H] | 344.4 |
| C-H | NCc1[c]cc(N)[nH]1 + hydrogen atom, [H] | 497.2 |
| C-H | NCc1c[c]c(N)[nH]1 + hydrogen atom, [H] | 499.5 |
| N-H | [NH]c1ccc(CN)[nH]1 + hydrogen atom, [H] | 324.2 |
| N-H | NCC1=CC=C(N)[N]1 + hydrogen atom, [H] | 325.9 |